**Calculated bond lengths and angles (isolated molecules, atoms numbered as in the SMILES, hydrogens last)**

**CO/C(CB(O)O)=N/CCO**

bond	length (Å)
C1-O2	1.428
O2-C3	1.363
C3-C4	1.495
C4-B5	1.589
B5-O6	1.359
B5-O7	1.358
C3=N8	1.264
N8-C9	1.457
C9-C10	1.515
C10-O11	1.413

angle	value (degrees)
C1-O2-C3	115.8
O2-C3-C4	110.4
O2-C3-N8	119.8
C4-C3-N8	129.8
C3-C4-B5	114.1
C4-B5-O6	117.5
C4-B5-O7	122.8
O6-B5-O7	119.6
C3-N8-C9	119.5
N8-C9-C10	107.8
C9-C10-O11	110.9

**O=[N+]([O-])c1ccc([C@@H]2CC[C@H](C3CC3)CC2)cc1**

bond	length (Å)
O1=N2	1.223
N2-O3	1.222
N2-C4	1.466
C4:C5	1.384
C5:C6	1.389
C6:C7	1.395
C7-C8	1.506
C8-C9	1.532
C9-C10	1.526
C10-C11	1.531
C11-C12	1.511
C12-C13	1.501
C13-C14	1.506
C11-C15	1.531
C15-C16	1.526
C7:C17	1.398
C17:C18	1.387
C18:C4	1.387
C16-C8	1.532
C14-C12	1.501

angle	value (degrees)
O1-N2-O3	124.7
O1-N2-C4	117.7
O3-N2-C4	117.7
N2-C4-C5	119.0
N2-C4-C18	119.0
C5-C4-C18	122.1
C4-C5-C6	118.4
C5-C6-C7	121.4
C6-C7-C8	120.6
C6-C7-C17	118.5
C8-C7-C17	120.9
C7-C8-C9	111.9
C7-C8-C16	112.0
C9-C8-C16	110.2

**N#Cc1csc(Br)n1**

bond	length (Å)
N1#C2	1.157
C2-C3	1.430
C3:C4	1.366
C4:S5	1.707
S5:C6	1.726
C6-Br7	1.862
C6:N8	1.291
N8:C3	1.378

angle	value (degrees)
N1-C2-C3	178.3
C2-C3-C4	123.9
C2-C3-N8	119.8
C4-C3-N8	116.3
C3-C4-S5	109.5
C4-S5-C6	88.9
S5-C6-Br7	120.1
S5-C6-N8	116.3
Br7-C6-N8	123.6
C6-N8-C3	109.0

**CC(C)(C)[C@H]1CCC[C@@H](C(C)(C)C)C1**

bond	length (Å)
C1-C2	1.531
C2-C3	1.529
C2-C4	1.531
C2-C5	1.551
C5-C6	1.529
C6-C7	1.523
C7-C8	1.523
C8-C9	1.529
C9-C10	1.551
C10-C11	1.529
C10-C12	1.531
C10-C13	1.531
C9-C14	1.533
C14-C5	1.533

angle	value (degrees)
C1-C2-C3	108.7
C1-C2-C4	107.5
C1-C2-C5	109.7
C3-C2-C4	108.6
C3-C2-C5	112.3
C4-C2-C5	109.9
C2-C5-C6	113.9
C2-C5-C14	113.4
C6-C5-C14	109.1
C5-C6-C7	111.1
C6-C7-C8	111.5
C7-C8-C9	111.2
C8-C9-C10	113.9
C8-C9-C14	109.2

**O/N=C/c1ccc(N[C@]2(Cl)CCOC2)nn1**

bond	length (Å)
O1-N2	1.393
N2=C3	1.276
C3-C4	1.462
C4:C5	1.408
C5:C6	1.364
C6:C7	1.409
C7-N8	1.384
N8-C9	1.424
C9-Cl10	1.837
C9-C11	1.524
C11-C12	1.516
C12-O13	1.420
O13-C14	1.427
C7:N15	1.325
N15:N16	1.334
N16:C4	1.327
C14-C9	1.538

angle	value (degrees)
O1-N2-C3	110.6
N2-C3-C4	119.7
C3-C4-C5	122.8
C3-C4-N16	114.5
C5-C4-N16	122.7
C4-C5-C6	117.4
C5-C6-C7	117.1
C6-C7-N8	119.7
C6-C7-N15	123.1
N8-C7-N15	117.2
C7-N8-C9	122.2
N8-C9-Cl10	110.4
N8-C9-C11	111.5
N8-C9-C14	115.6

**O/N=C\c1ccc(N[C@]2(Cl)CCOC2)nn1**

bond	length (Å)
O1-N2	1.400
N2=C3	1.280
C3-C4	1.466
C4:C5	1.402
C5:C6	1.374
C6:C7	1.399
C7-N8	1.380
N8-C9	1.414
C9-Cl10	1.848
C9-C11	1.527
C11-C12	1.516
C12-O13	1.421
O13-C14	1.416
C7:N15	1.338
N15:N16	1.317
N16:C4	1.341
C14-C9	1.552

angle	value (degrees)
O1-N2-C3	113.3
N2-C3-C4	131.9
C3-C4-C5	126.9
C3-C4-N16	111.5
C5-C4-N16	121.5
C4-C5-C6	118.1
C5-C6-C7	117.2
C6-C7-N8	124.3
C6-C7-N15	122.5
N8-C7-N15	113.2
C7-N8-C9	124.3
N8-C9-Cl10	111.2
N8-C9-C11	111.5
N8-C9-C14	115.0